Calculated conformers (gas phase, atoms numbered as in the SMILES, hydrogens last, from a machine-learned potential, ±0.004 eV)

NCc1cc(C=O)on1:

conformer: shape | relative energy (eV)
- 1: H10-N1-C2-C3 -172°; N1-C2-C3-C4 45°; C4-C5-C6-O7 1° | 0.000
- 2: H10-N1-C2-C3 57°; N1-C2-C3-C4 69°; C4-C5-C6-O7 0° | 0.020
- 3: H10-N1-C2-C3 -70°; N1-C2-C3-C4 -47°; C4-C5-C6-O7 -179° | 0.049
- 4: H10-N1-C2-C3 -58°; N1-C2-C3-C4 -117°; C4-C5-C6-O7 180° | 0.112

NCc1cc(CO)no1:

- 1: H10-N1-C2-C3 -57°; N1-C2-C3-C4 116°; C4-C5-C6-O7 57°; C5-C6-O7-H17 62° | 0.000
- 2: H10-N1-C2-C3 -60°; N1-C2-C3-C4 -113°; C4-C5-C6-O7 176°; C5-C6-O7-H17 9°; hydrogen bond O7-H···N8 2.11 Å | 0.009
- 3: H10-N1-C2-C3 -171°; N1-C2-C3-C4 16°; C4-C5-C6-O7 63°; C5-C6-O7-H17 62° | 0.021
- 4: H10-N1-C2-C3 58°; N1-C2-C3-C4 -114°; C4-C5-C6-O7 42°; C5-C6-O7-H17 -178° | 0.044
- 5: H10-N1-C2-C3 -172°; N1-C2-C3-C4 15°; C4-C5-C6-O7 -44°; C5-C6-O7-H17 175° | 0.069

NCc1cc(O)no1:

- 1: H9-N1-C2-C3 56°; N1-C2-C3-C4 -113°; C4-C5-O6-H14 -180° | 0.000
- 2: H9-N1-C2-C3 169°; N1-C2-C3-C4 -17°; C4-C5-O6-H14 -180° | 0.017
- 3: H9-N1-C2-C3 -60°; N1-C2-C3-C4 -114°; C4-C5-O6-H14 1° | 0.165
- 4: H9-N1-C2-C3 -72°; N1-C2-C3-C4 -18°; C4-C5-O6-H14 -1° | 0.171

Nc1cc(C2CC2)no1:

- 1: H10-N1-C2-C3 -29°; C3-C4-C5-C6 -35° | 0.000
- 2: H10-N1-C2-C3 -29°; C3-C4-C5-C6 120° | 0.014

Nc1cc(C2CC2)on1:

- 1: H10-N1-C2-C3 41°; C3-C4-C5-C6 -2° | 0.000
- 2: H10-N1-C2-C3 168°; C3-C4-C5-C6 34° | 0.002

Nc1cc(C=O)no1:

- 1: H9-N1-C2-C3 26°; C3-C4-C5-O6 0° | 0.000
- 2: H9-N1-C2-C3 161°; C3-C4-C5-O6 -179° | 0.204